# Calculated geometry (gas phase, Å, at the energy minimum)

## CC(=O)C[C@H]1C(=O)NC(=O)[C@H]1c1ccco1, C11H11NO4

27
C11H11NO4
C 1.8688 0.1207 -1.1692
C 1.0844 -1.8451 -1.8672
C 1.2038 -0.4855 -0.1554
O -2.3442 -1.2052 2.3930
H 0.7832 -2.7637 -2.3347
C 1.1248 -1.2332 2.1951
H -2.4827 0.7010 0.4539
O 2.1868 -1.7085 2.4957
H -1.1804 3.1307 -2.1608
C -0.6326 0.2582 1.4403
O -0.2279 2.6402 0.1350
O 0.7125 -1.6908 -0.5662
C -1.1871 -0.9375 2.1922
H 2.2141 -0.6318 -3.2683
H -0.2083 -2.4811 3.2394
C -1.4247 2.1174 -1.8584
C 1.7912 -0.7704 -2.2895
C -1.4275 0.5836 0.1937
H -0.9256 1.4070 -2.5200
H -0.7012 1.1078 2.1230
H 1.5012 0.7646 1.4970
H 2.3476 1.0827 -1.1210
C -0.9534 1.8674 -0.4534
N -0.1064 -1.6687 2.6529
H -2.4969 1.9421 -1.9425
C 0.8627 -0.0737 1.2311
H -1.3823 -0.2279 -0.5354

Rotational constants (GHz): 0.667, 0.537, 0.381

## CC(=O)C[C@H]1C(=O)NC(=O)[C@@H]1c1ccco1, C11H11NO4

27
C11H11NO4
H 0.6914 -1.4626 2.1582
O -0.5833 1.3302 2.2500
H 1.6486 -0.4585 1.0889
C -0.3887 -0.7479 0.4447
C -0.5201 0.3876 -0.5865
C 1.9422 -0.4331 -3.0333
H -0.1522 1.3212 -0.1548
C 0.6559 -0.5694 1.5305
O 1.4829 -0.2296 -1.7653
H -1.1832 0.4049 -3.5455
C 0.3781 0.6140 2.4326
H 1.0402 -0.3102 -5.0022
H 1.0981 1.7605 4.0810
C -0.2080 0.1415 -3.1785
C 1.3393 0.8360 3.5668
C 0.1667 0.1197 -1.8767
H -0.1802 -1.6810 -0.0840
O -2.5897 1.2667 -1.5647
C -1.7857 -0.9003 1.0226
C -2.0234 0.5770 -0.7568
O -2.1062 -1.5574 1.9793
C 0.9561 -0.2219 -3.9342
H 1.2685 0.0002 4.2637
H -3.6396 -0.1482 0.3701
H 2.3645 0.8648 3.1983
H 2.9736 -0.7200 -3.1170
N -2.6456 -0.1843 0.2128

Rotational constants (GHz): 0.808, 0.410, 0.323

## CCC[C@](C)(CO)[C@@H]1CCNC1, C10H21NO

33
C10H21NO
C 0.5508 -3.5180 0.1711
H 1.4811 -2.9745 0.0204
H 0.4096 -3.6433 1.2454
H -0.0292 2.3652 -1.1774
H -0.2246 3.7182 1.5172
C 0.1617 1.1193 1.7032
H -0.5026 -2.7091 -1.5235
C -0.6875 1.0259 0.4230
H -2.0377 -1.2725 0.1534
H -0.6731 -1.4555 1.2284
H 0.6729 -4.5091 -0.2649
H -1.4757 2.9339 -0.3518
C -0.3319 -0.1793 -0.4883
H -0.4656 1.4585 2.5374
C -0.5185 2.4356 -0.2120
H 1.6082 -0.7270 0.3047
H 1.3603 -1.1552 -1.3821
H 1.0197 3.9310 0.2696
C -0.9605 0.0251 -1.8667
C -0.6448 -2.7996 -0.4454
H -0.4395 0.7968 -2.4289
H -0.9152 -0.8913 -2.4545
H 0.6281 0.1792 1.9911
H -1.5223 -3.4356 -0.3168
H -2.0099 0.3121 -1.7727
C 0.3798 3.2008 0.7615
H 1.6904 2.4339 2.1686
C -0.9555 -1.4280 0.1708
N 1.1738 2.1225 1.3566
H 1.9306 1.3561 -0.3127
O 1.8790 0.7717 -1.0863
C 1.1823 -0.3750 -0.6405
H -1.7341 0.8871 0.7021

Rotational constants (GHz): 1.563, 0.588, 0.576

## C#CCOC(=O)NC, C5H7NO2

15
C5H7NO2
H -0.9324 1.9509 0.5381
H 0.1224 -2.7376 1.7547
H 0.8009 1.9538 0.8406
H 0.5258 4.2166 -2.7176
H 0.3014 -3.7405 0.3083
C -0.2219 -2.8905 0.7368
O -0.2822 -0.2388 1.6684
H -1.2910 -3.1024 0.7627
C 0.3895 3.5235 -1.9255
C -0.0504 -0.4784 0.5057
H 0.1450 -1.7585 -1.0361
C 0.0417 1.8048 0.0749
C 0.2336 2.7319 -1.0323
N 0.0827 -1.7080 -0.0367
O 0.1349 0.4733 -0.4420

Rotational constants (GHz): 7.639, 0.919, 0.829

## CC(=O)N1CSC[C@H](C#N)C1, C7H10N2OS

21
C7H10N2OS
H 1.5859 -0.7202 -2.4346
C 0.4660 -0.7249 1.9675
C -0.9814 0.7119 0.4489
C 0.1186 0.7021 1.5237
S 1.0678 -1.7376 0.5978
H -1.8829 0.2430 0.8471
C 0.1487 0.6812 -1.6850
H 0.0308 -0.7815 -3.2724
H -0.1469 -1.9534 -1.4300
O 0.2507 1.8915 -1.6249
N -0.5611 -0.0222 -0.7294
H -0.4106 -1.1966 2.4147
H -1.2434 -1.8497 -0.0508
C 0.7577 -0.1175 -2.8080
N -0.7135 2.0422 3.6159
H 1.0059 1.1853 1.1113
H 1.2588 -0.7117 2.7123
H 1.1332 0.5843 -3.5439
C -0.3464 -1.4276 -0.5033
H -1.2075 1.7315 0.1564
C -0.3304 1.4699 2.6867

Rotational constants (GHz): 1.407, 0.777, 0.559

## CCc1nc(C(=O)F)n(P(C)C)n1, C7H11FN3OP

24
C7H11FN3OP
N 0.1994 -0.1581 -0.6840
C -1.3430 -0.6379 -2.8897
H -0.1694 2.6642 -1.5264
C -0.2669 0.2361 2.8187
H -0.9864 1.0512 2.7671
C 1.5838 -2.1690 -1.0537
N -0.3396 0.5126 0.3626
C -0.8242 1.9607 -2.0349
H -1.6772 -0.2819 -3.8650
H 0.7045 0.9123 4.6306
N 0.8567 -1.2356 1.1333
C 0.9116 -1.1967 -0.1851
H -1.0848 2.3751 -3.0101
C 0.9713 0.6525 3.6080
O 1.4542 -2.2601 -2.2312
H -2.1695 -0.5800 -2.1825
F 2.3814 -2.9837 -0.3707
H -1.7229 1.8138 -1.4416
H -0.7524 -0.6062 3.3122
H -1.0092 -1.6671 -2.9985
C 0.0761 -0.1661 1.4272
H 1.4473 1.5177 3.1486
H 1.6952 -0.1595 3.6352
P 0.0639 0.4057 -2.3701

Rotational constants (GHz): 0.856, 0.585, 0.376